## Computed heats of reaction (gas phase, 298.15 K, from a machine-learned potential, ±0.03 eV)

reaction: ΔH (eV)
CN(C)CC(=O)C=CCCN + C (methane) = CC=CC(=O)CN(C)C + CCN (ethylamine): 0.126
CN(C)CC(=O)C=CCCN + C#N (hydrogen cyanide) = CN(C)CC(O)(C#N)C=CCCN: -0.455
CN(C)CC(=O)C=CCCN + [H][H] (hydrogen) = CN(C)CC(=O)CCCCN: -1.139
CN(C)CC(=O)C=CCCN + C=CC=C (1,3-butadiene) = CN(C)CC(=O)C1CC=CCC1CCN: -1.543
CN(C)CC(=O)C=CCCN + BrBr (bromine) = CN(C)CC(=O)C(Br)C(Br)CCN: -1.105
CN(C)CC(=O)C=CCCN + Br (hydrogen bromide) = CN(C)CC(=O)CC(Br)CCN: -0.662
CN(C)CC(=O)C=CCCN + ClCl (chlorine) = CN(C)CC(=O)C=CCC(N)Cl + Cl (hydrogen chloride): -1.512
CN(C)CC(=O)C=CCCN + O (water) = CN(C)CC(=O)CC(O)CCN: -0.516
CN(C)CC(=O)C=CCCO + Br (hydrogen bromide) = CN(C)CC(=O)CC(Br)CCO: -0.713
CN(C)CC(=O)C=CCCO + C (methane) = CCC=CC(=O)CN(C)C + CO (methanol): 0.254
CN(C)CC(=O)C=CCCO + Cl (hydrogen chloride) = CN(C)CC(=O)C(Cl)CCCO: -0.503
CN(C)CC(=O)C=CCCO + ClCl (chlorine) = CN(C)C(Cl)C(=O)C=CCCO + Cl (hydrogen chloride): -1.424
CN(C)CC(=O)C=CCCO + O (water) = CN(C)CC(O)(O)C=CCCO: -0.265
CN(C)CC(=O)C=CCCO + O (water) = CN(C)CC(=O)CC(O)CCO: -0.534
CN(C)CC(=O)C=CCCO + [H][H] (hydrogen) = CN(C)CC(O)C=CCCO: -0.541
CN(C)CC(=O)C=CCCO = C=CC=CC(=O)CN(C)C + O (water): 0.203
CN(C)CC(=O)C=CCF + CO (methanol) = COC(O)(C=CCF)CN(C)C: -0.424
CN(C)CC(=O)C=CCF + Br (hydrogen bromide) = CN(C)CC(=O)CC(Br)CF: -0.725
CN(C)CC(=O)C=CCF + Cl (hydrogen chloride) = CN(C)CC(=O)CC(Cl)CF: -0.631
CN(C)CC(=O)C=CCF + Br (hydrogen bromide) = CN(C)CC(=O)C(Br)CCF: -0.627
CN(C)CC(=O)C=CCF + [H][H] (hydrogen) = CN(C)CC(=O)CCCF: -1.295
CN(C)CC(=O)C=CCF + O (water) = CN(C)CC(=O)CC(O)CF: -0.532
CN(C)CC(=O)C=CCF + ClCl (chlorine) = CN(CCl)CC(=O)C=CCF + Cl (hydrogen chloride): -1.437
CN(C)CC(=O)C=CCF + NO (hydroxylamine) = CN(C)CC(C=CCF)=NO + O (water): -0.524
CN(C)CC(=O)C=CCO + O (water) = CN(C)CC(=O)C(O)CCO: -0.548
CN(C)CC(=O)C=CCO + C (methane) = CC=CC(=O)CN(C)C + CO (methanol): 0.191
CN(C)CC(=O)C=CCO + [H][H] (hydrogen) = CN(C)CC(=O)CCCO: -1.329
CN(C)CC(=O)C=CCO + BrBr (bromine) = CN(C)CC(=O)C(Br)C(Br)CO: -1.146
CN(C)CC(=O)C=CCO = CN(C)CC(=O)C=CC=O + [H][H] (hydrogen): 0.721
CN(C)CC(=O)C=CCO + O (water) = CN(C)CC(=O)CC(O)CO: -0.602
CN(C)CC(=O)C=CCO + CN (methylamine) = CN=C(C=CCO)CN(C)C + O (water): -0.042
CN(C)CC(=O)C=CCO + [H][H] (hydrogen) = CN(C)CC(O)C=CCO: -0.582